**Reaction energies, computed (isolated molecules, 298.15 K, machine-learned potential, ±2 kJ/mol)**

reaction,reaction enthalpy (kJ/mol)
CSCCCCBr + C ⇌ CCBr + CCCSC,14.1
CSCCCCBr + ClCl ⇌ ClCSCCCCBr + Cl,-112.6